Calculated tautomeric equilibria (isolated molecules, 298.15 K, ±3 kJ/mol)

tautomer A	tautomer B	ΔH (A to B) (kJ/mol)	ΔG (A to B) (kJ/mol)
CC(O)=NC=C(O)C1=CC(=S)CC=C1	CC(=O)NCC(=O)c1cccc(S)c1	-164.7	-167.4
CC(=O)N=CC(O)=C1C=C(S)C=CC1	CC(=O)NCC(=O)c1cccc(S)c1	-152.7	-155.5
CC(O)=NC=C(O)C1=CC(=S)C=CC1	CC(=O)NCC(=O)c1cccc(S)c1	-150.5	-155.1
CC(=O)NC=C(O)c1cccc(S)c1	CC(=O)NCC(=O)c1cccc(S)c1	-30.6	-34.9